# Computed conformers of CC(=O)C[N@@]1C[C@@H]1CC#N (gas phase, atoms numbered as in the SMILES, hydrogens last, ±0.4 kJ/mol)

conformer	shape	ΔE (kJ/mol)
1	C1-C2-C4-N5 -164°; C2-C4-N5-C6 -146°; C6-C7-C8-C9 89°	0.0
2	C1-C2-C4-N5 -30°; C2-C4-N5-C6 -160°; C6-C7-C8-C9 -150°	1.4
3	C1-C2-C4-N5 57°; C2-C4-N5-C6 87°; C6-C7-C8-C9 -149°	3.6
4	C1-C2-C4-N5 -73°; C2-C4-N5-C6 -153°; C6-C7-C8-C9 86°	4.6